**Calculated bond dissociation enthalpies (isolated molecules, 298.15 K, some bonds left out, machine-learned potential, ±0.02 eV)**

**C=CCc1cc(=O)c2ccccc2o1**

bond	radicals formed	bond dissociation enthalpy (eV)
C-C	[CH]=C (vinyl radical) + [CH2]c1cc(=O)c2ccccc2o1	3.843
C-C	[CH2]C=C (allyl radical) + O=c1c[c]oc2ccccc12	3.956
C-H	[CH]=CCc1cc(=O)c2ccccc2o1 + [H] (hydrogen atom)	4.835
C-H	C=[C]Cc1cc(=O)c2ccccc2o1 + [H] (hydrogen atom)	4.724
C-H	C=C[CH]c1cc(=O)c2ccccc2o1 + [H] (hydrogen atom)	3.367
C-H	C=CCc1[c]c(=O)c2ccccc2o1 + [H] (hydrogen atom)	5.060
C-H	C=CCc1cc(=O)c2[c]cccc2o1 + [H] (hydrogen atom)	5.002
C-H	C=CCc1cc(=O)c2c[c]ccc2o1 + [H] (hydrogen atom)	4.923
C-H	C=CCc1cc(=O)c2cc[c]cc2o1 + [H] (hydrogen atom)	4.901
C-H	C=CCc1cc(=O)c2ccc[c]c2o1 + [H] (hydrogen atom)	4.991

**C[Si](C)(C)C(Cc1ccc(N)cc1)C(=O)O**

bond	radicals formed	bond dissociation enthalpy (eV)
C-Si	[CH3] (methyl radical) + C[Si](C)C(Cc1ccc(N)cc1)C(=O)O	4.023
C-Si	C[Si](C)C + Nc1ccc(C[CH]C(=O)O)cc1	3.711
C-C	C[Si](C)(C)[CH]C(=O)O + [CH2]c1ccc(N)cc1	3.098
C-C	[CH2]C(C(=O)O)[Si](C)(C)C + Nc1cc[c]cc1	4.415
C-N	C[Si](C)(C)C(Cc1cc[c]cc1)C(=O)O + [NH2] (amino radical)	4.503
C-C	C[Si](C)(C)[CH]Cc1ccc(N)cc1 + O=[C]O	3.992
C-O	C[Si](C)(C)C([C]=O)Cc1ccc(N)cc1 + [OH] (hydroxyl radical)	4.712
C-H	[CH2][Si](C)(C)C(Cc1ccc(N)cc1)C(=O)O + [H] (hydrogen atom)	4.389
C-H	C[Si](C)(C)[C](Cc1ccc(N)cc1)C(=O)O + [H] (hydrogen atom)	4.007
C-H	C[Si](C)(C)C([CH]c1ccc(N)cc1)C(=O)O + [H] (hydrogen atom)	3.695
C-H	C[Si](C)(C)C(Cc1[c]cc(N)cc1)C(=O)O + [H] (hydrogen atom)	4.861
C-H	C[Si](C)(C)C(Cc1c[c]c(N)cc1)C(=O)O + [H] (hydrogen atom)	4.899
N-H	C[Si](C)(C)C(Cc1ccc([NH])cc1)C(=O)O + [H] (hydrogen atom)	3.903
O-H	C[Si](C)(C)C(Cc1ccc(N)cc1)C([O])=O + [H] (hydrogen atom)	4.717

**CC(C)(C)CCc1cccc(O)c1**

bond	radicals formed	bond dissociation enthalpy (eV)
C-C	[CH3] (methyl radical) + C[C](C)CCc1cccc(O)c1	3.739
C-C	C[C](C)C (tert-butyl radical) + [CH2]Cc1cccc(O)c1	3.746
C-C	[CH2]C(C)(C)C + [CH2]c1cccc(O)c1	3.347
C-C	[CH2]CC(C)(C)C + Oc1c[c]ccc1	4.439
C-O	CC(C)(C)CCc1c[c]ccc1 + [OH] (hydroxyl radical)	4.826
C-H	[CH2]C(C)(C)CCc1cccc(O)c1 + [H] (hydrogen atom)	4.419
C-H	CC(C)(C)[CH]Cc1cccc(O)c1 + [H] (hydrogen atom)	4.324
C-H	CC(C)(C)C[CH]c1cccc(O)c1 + [H] (hydrogen atom)	3.782
C-H	CC(C)(C)CCc1[c]ccc(O)c1 + [H] (hydrogen atom)	4.925
C-H	CC(C)(C)CCc1c[c]cc(O)c1 + [H] (hydrogen atom)	4.878
C-H	CC(C)(C)CCc1cc[c]c(O)c1 + [H] (hydrogen atom)	4.922
O-H	CC(C)(C)CCc1cccc([O])c1 + [H] (hydrogen atom)	3.781
C-H	CC(C)(C)CCc1[c]c(O)ccc1 + [H] (hydrogen atom)	4.908

**CC(=O)Nc1nc(C)c[nH]1**

bond	radicals formed	bond dissociation enthalpy (eV)
C-C	[CH3] (methyl radical) + Cc1c[nH]c(N[C]=O)n1	3.951
C-N	C[C]=O (acetyl radical) + Cc1c[nH]c([NH])n1	3.480
C-N	CC([NH])=O + Cc1c[nH][c]n1	5.230
C-C	CC(=O)Nc1n[c]c[nH]1 + [CH3] (methyl radical)	4.777
C-H	[CH2]C(=O)Nc1nc(C)c[nH]1 + [H] (hydrogen atom)	4.233
C-H	[CH2]c1c[nH]c(NC(C)=O)n1 + [H] (hydrogen atom)	3.917
C-H	CC(=O)Nc1nc(C)[c][nH]1 + [H] (hydrogen atom)	5.237
N-H	CC(=O)NC1=NC(C)=C[N]1 + [H] (hydrogen atom)	3.822

**O=C(NCCO)OC[N+](=O)[O-]**

bond	radicals formed	bond dissociation enthalpy (eV)
C-N	O=[C]OC[N+](=O)[O-] + [NH]CCO	4.619
C-N	[NH]C(=O)OC[N+](=O)[O-] + [CH2]CO	4.359
C-C	[CH2]NC(=O)OC[N+](=O)[O-] + [CH2]O	3.609
C-O	[CH2]CNC(=O)OC[N+](=O)[O-] + [OH] (hydroxyl radical)	4.175
C-O	O=[C]NCCO + [O]C[N+](=O)[O-]	4.342
C-O	[O]C(=O)NCCO + [CH2][N+](=O)[O-]	3.862
N-H	O=C([N]CCO)OC[N+](=O)[O-] + [H] (hydrogen atom)	4.775
C-H	O=C(N[CH]CO)OC[N+](=O)[O-] + [H] (hydrogen atom)	4.135
C-H	O=C(NC[CH]O)OC[N+](=O)[O-] + [H] (hydrogen atom)	4.168
O-H	[O]CCNC(=O)OC[N+](=O)[O-] + [H] (hydrogen atom)	4.605
C-H	O=C(NCCO)O[CH][N+](=O)[O-] + [H] (hydrogen atom)	4.308
C-N	[CH2]OC(=O)NCCO + O=[N+][O-]	2.615

**CSC(O)S**

bond	radicals formed	bond dissociation enthalpy (eV)
C-S	[CH3] (methyl radical) + OC([S])S	3.148
C-S	C[S] + O[CH]S	2.888
C-O	CS[CH]S + [OH] (hydroxyl radical)	3.741
C-S	CS[CH]O + [SH] (sulfanyl radical)	2.951
C-H	[CH2]SC(O)S + [H] (hydrogen atom)	4.118
C-H	CS[C](O)S + [H] (hydrogen atom)	3.874
O-H	CSC([O])S + [H] (hydrogen atom)	4.440
S-H	CSC(O)[S] + [H] (hydrogen atom)	3.672